# Bond lengths and angles of OCC[C@@H]1[C@H](OC(F)(F)F)CC[C@H]1SCc1nccnn1 (computed, isolated molecules, atoms numbered as in the SMILES, hydrogens last)

bond     length (Å)
O1-C2    1.421
C2-C3    1.525
C3-C4    1.529
C4-C5    1.523
C5-O6    1.454
O6-C7    1.332
C7-F8    1.322
C7-F9    1.340
C7-F10   1.342
C5-C11   1.524
C11-C12  1.547
C12-C13  1.540
C13-S14  1.805
S14-C15  1.814
C15-C16  1.494
C16:N17  1.341
N17:C18  1.323
C18:C19  1.391
C19:N20  1.327
N20:N21  1.328
C13-C4   1.533
N21:C16  1.335

angle      value (degrees)
O1-C2-C3   114.1
C2-C3-C4   119.0
C3-C4-C5   117.6
C3-C4-C13  117.8
C5-C4-C13  101.9
C4-C5-O6   108.0
C4-C5-C11  104.1
O6-C5-C11  109.4
C5-O6-C7   115.5
O6-C7-F8   108.6
O6-C7-F9   113.1
O6-C7-F10  112.5
F8-C7-F9   108.3
F8-C7-F10  107.9